## Computed geometry of N[C@H]([C@]12CCC[C@@H]1NCN2)S(N)(=O)=O, C7H16N4O2S (isolated molecules, Å, at the energy minimum)

Rotational constants (GHz): 1.028, 0.555, 0.479

30
N[C@H]([C@]12CCC[C@@H]1NCN2)S(N)(=O)=O C7H16N4O2S
C -0.2394 0.2454 0.3724
H 1.3627 -1.2862 2.4680
H 1.8296 -0.9513 -2.0202
H -1.7737 1.5583 0.3376
N 0.9441 -0.5745 -1.7140
C 1.0813 0.0252 -0.4014
S 1.9887 1.5731 -0.6867
C -1.8619 0.3256 -1.2980
H -2.9129 0.6162 -1.3093
C -1.1310 -0.9901 0.4593
O 1.9986 2.3382 0.5190
N 1.1412 2.4098 -1.7991
H -2.5583 -1.5888 -0.8893
O 3.2125 1.1678 -1.3062
C -0.2841 -2.0028 1.1968
H 0.2264 -1.2896 -1.7116
H -1.9258 -0.6966 1.1646
H 0.9532 1.0320 2.0474
H -0.7678 0.8416 2.3704
H -1.4452 0.4511 -2.2944
H 1.1525 1.9003 -2.6742
C 0.0902 0.4044 1.8570
N -1.6719 -1.1042 -0.8837
H 1.7700 -0.5172 0.2563
H 0.1861 2.5090 -1.4588
H -0.8535 -2.8325 1.6095
N -1.1206 1.1856 -0.3411
H -0.1934 -1.2568 3.2615
C 0.3062 -1.0786 2.3114
H 0.4960 -2.4144 0.5567